Conformers of CC(C)(C)[C@H]1CSC[C@](O)(/C=N\[C@H]2COCS2)C1, computed (isolated molecules, atoms numbered as in the SMILES, hydrogens last, machine-learned potential, ±0.4 kJ/mol):

conformer: shape, energy above the lowest (kJ/mol)
1: C1-C2-C5-C6 -72°; C8-C9-O10-H33 -172°; C8-C9-C11-N12 -166°; C11-N12-C13-C14 -176°; C2 on C5 equatorial; O10 on C9 equatorial; C11 on C9 axial, 0.0
2: C1-C2-C5-C6 -70°; C8-C9-O10-H33 -67°; C8-C9-C11-N12 159°; C11-N12-C13-C14 147°; C2 on C5 equatorial; O10 on C9 equatorial; C11 on C9 axial, 1.8
3: C1-C2-C5-C6 55°; C8-C9-O10-H33 168°; C8-C9-C11-N12 152°; C11-N12-C13-C14 -91°; C2 on C5 equatorial; O10 on C9 equatorial; C11 on C9 axial, 12.7
4: C1-C2-C5-C6 70°; C8-C9-O10-H33 33°; C8-C9-C11-N12 -69°; C11-N12-C13-C14 133°, 14.0
5: C1-C2-C5-C6 69°; C8-C9-O10-H33 32°; C8-C9-C11-N12 -69°; C11-N12-C13-C14 139°, 17.3